Bond lengths and angles of OCC[C@]1([C@H](Cl)c2ccccc2)COCc2ccccc21 (calculated, isolated molecules, atoms numbered as in the SMILES, hydrogens last):

bond: length (Å)
O1-C2: 1.423
C2-C3: 1.524
C3-C4: 1.534
C4-C5: 1.562
C5-Cl6: 1.801
C5-C7: 1.509
C7:C8: 1.395
C8:C9: 1.391
C9:C10: 1.390
C10:C11: 1.391
C11:C12: 1.390
C4-C13: 1.534
C13-O14: 1.417
O14-C15: 1.411
C15-C16: 1.508
C16:C17: 1.395
C17:C18: 1.386
C18:C19: 1.392
C19:C20: 1.387
C20:C21: 1.399
C21-C4: 1.525
C12:C7: 1.395
C21:C16: 1.399

angle: value (degrees)
O1-C2-C3: 113.6
C2-C3-C4: 116.2
C3-C4-C5: 111.0
C3-C4-C13: 110.1
C3-C4-C21: 112.7
C5-C4-C13: 106.9
C5-C4-C21: 109.0
C13-C4-C21: 106.9
C4-C5-Cl6: 111.2
C4-C5-C7: 115.0
Cl6-C5-C7: 110.0
C5-C7-C8: 118.2
C5-C7-C12: 122.9
C8-C7-C12: 118.9